# Enthalpies of isomers, computed (isolated molecules, 298.15 K)

## C3H10O2S2Si (±0.4 kcal/mol)

isomer	relative enthalpy (kcal/mol)
CS(=O)(=O)CSC[SiH3]	12.6
CSC[SiH2]S(C)(=O)=O	10.3
CSCO[SiH2][S@@](C)=O	0.0

## C14H24F3NO (±0.8 kcal/mol)

isomer	relative enthalpy (kcal/mol)
CC(C)[C@@H]1[C@@H](CO)C[C@@]2(C(F)(F)F)CCNCC[C@@H]12	21.5
CC(C)(C)[C@@H]1CC[C@H]2CC[C@@H](OC(F)(F)F)N[C@@H]2C1	0.0

## C14H26ClN3O4SSi (±0.3 kcal/mol)

isomer	relative enthalpy (kcal/mol)
C#C[C@@]1(N(C)CO[Si](C)(C)C)O[C@@H](C(=O)OC)N[C@](Cl)(SC)[C@@H]1N	1.1
C#C[C@@]1(N(C)CO[Si](C)(C)C)O[C@H](C(=O)OC)N[C@@](Cl)(SC)[C@@H]1N	0.9
C#C[C@@]1(N(C)CO[Si](C)(C)C)O[C@@H](C(=O)OC)N[C@@](Cl)(SC)[C@@H]1N	0.0

## C8H8BClO2 (±0.5 kcal/mol)

isomer	relative enthalpy (kcal/mol)
OB(O)c1cccc(/C=C/Cl)c1	1.5
OB(O)/C=C/c1ccc(Cl)cc1	0.0